Conformers of NC[C@H](F)CCC(=O)O, computed (gas phase, atoms numbered as in the SMILES, hydrogens last, ±0.1 kcal/mol)

conformer: shape, relative energy (kcal/mol)
- 1: H10-N1-C2-C3 157°; N1-C2-C3-F4 -174°; C2-C3-C5-C6 63°; C3-C5-C6-C7 -86°; C5-C6-C7-O8 -13°; hydrogen bond N1-H···O8 2.18 Å, 0.00
- 2: H10-N1-C2-C3 177°; N1-C2-C3-F4 63°; C2-C3-C5-C6 180°; C3-C5-C6-C7 71°; C5-C6-C7-O8 4°, 0.07
- 3: H10-N1-C2-C3 -55°; N1-C2-C3-F4 60°; C2-C3-C5-C6 180°; C3-C5-C6-C7 179°; C5-C6-C7-O8 0°, 1.03
- 4: H10-N1-C2-C3 63°; N1-C2-C3-F4 -64°; C2-C3-C5-C6 57°; C3-C5-C6-C7 -85°; C5-C6-C7-O8 -14°, 1.04
- 5: H10-N1-C2-C3 -66°; N1-C2-C3-F4 69°; C2-C3-C5-C6 -56°; C3-C5-C6-C7 -57°; C5-C6-C7-O8 104°, 1.22

19
NC[C@H](F)CCC(=O)O conformer 1, 0.00 kcal/mol
N -0.575 1.600 -1.469
C -0.275 0.182 -1.606
C 1.112 -0.098 -1.064
F 1.411 -1.437 -1.344
C 1.300 0.119 0.425
C 0.458 -0.802 1.297
C -0.930 -0.296 1.571
O -1.335 0.822 1.369
O -1.704 -1.248 2.125
H -1.289 1.874 -2.127
H -0.932 1.788 -0.542
H -0.265 -0.082 -2.663
H -0.998 -0.482 -1.117
H 1.830 0.512 -1.611
H 1.085 1.162 0.655
H 2.353 -0.053 0.648
H 0.922 -0.926 2.277
H 0.386 -1.802 0.872
H -2.557 -0.834 2.305

19
NC[C@H](F)CCC(=O)O conformer 2, 0.07 kcal/mol
N 0.206 2.419 1.523
C -0.893 1.491 1.281
C -0.373 0.175 0.749
F 0.438 -0.392 1.750
C 0.455 0.298 -0.510
C 0.962 -1.044 -1.009
C -0.125 -1.905 -1.590
O -1.278 -1.589 -1.735
O 0.343 -3.115 -1.958
H -0.152 3.310 1.837
H 0.790 2.059 2.267
H -1.557 1.918 0.529
H -1.495 1.277 2.171
H -1.205 -0.513 0.601
H 1.293 0.960 -0.306
H -0.161 0.769 -1.276
H 1.447 -1.606 -0.211
H 1.714 -0.915 -1.789
H -0.409 -3.597 -2.324

19
NC[C@H](F)CCC(=O)O conformer 3, 1.03 kcal/mol
N 0.024 -1.556 -2.521
C 0.638 -1.949 -1.265
C 0.095 -1.281 -0.013
F -1.266 -1.603 0.090
C 0.228 0.223 0.008
C -0.338 0.827 1.280
C -0.194 2.321 1.311
O 0.307 2.999 0.453
O -0.700 2.845 2.447
H -0.977 -1.693 -2.473
H 0.184 -0.578 -2.718
H 0.513 -3.026 -1.149
H 1.710 -1.755 -1.318
H 0.578 -1.717 0.866
H -0.283 0.648 -0.855
H 1.284 0.482 -0.088
H 0.158 0.429 2.168
H -1.395 0.587 1.391
H -0.567 3.799 2.387

19
NC[C@H](F)CCC(=O)O conformer 4, 1.04 kcal/mol
N 1.456 -1.156 2.138
C 0.802 -0.791 0.887
C 0.973 0.690 0.657
F 0.290 1.351 1.693
C 0.452 1.227 -0.659
C -1.022 0.942 -0.914
C -1.274 -0.405 -1.532
O -0.446 -1.117 -2.040
O -2.580 -0.734 -1.487
H 1.002 -0.681 2.907
H 1.363 -2.147 2.308
H -0.267 -1.032 0.865
H 1.275 -1.326 0.064
H 2.025 0.947 0.778
H 0.610 2.305 -0.651
H 1.051 0.812 -1.470
H -1.437 1.672 -1.611
H -1.612 1.028 -0.002
H -2.661 -1.586 -1.934